## Proton affinities of COCC(=O)C=CCN (calculated, isolated molecules, 298.15 K, ±2 kJ/mol)

ion formed,atom,proton affinity (kJ/mol)
COCC(=O)C=CC[NH3+],N,953